Geometry of FC(F)(F)/C=C/c1cccc([C@H]2CO2)c1, C11H9F3O, computed (gas phase, Å, at the energy minimum)

Rotational constants (GHz): 1.018, 0.275, 0.229

24
FC(F)(F)/C=C/c1cccc([C@H]2CO2)c1
C -2.663 -1.122 -0.656
H -1.328 -1.906 -2.859
H -2.257 -1.871 1.370
C -1.243 -0.845 -0.992
C -0.702 -1.345 -2.177
H 2.478 -0.237 -1.831
C -0.444 -0.112 -0.125
H 2.834 0.865 0.231
F 2.219 2.074 3.621
C 0.637 -1.130 -2.475
C 0.901 0.121 -0.421
H -3.939 -2.277 0.737
O -3.258 -0.301 0.348
C 1.776 0.904 0.458
C 1.377 1.659 1.483
H 0.340 1.777 1.764
F 3.606 2.245 1.980
H -3.312 -1.331 -1.499
C -3.041 -1.680 0.647
H 1.057 -1.525 -3.389
C 2.330 2.425 2.331
H -0.889 0.276 0.781
F 2.084 3.742 2.271
C 1.436 -0.407 -1.599